Isomers of C17H28N2O3S, calculated (gas phase, 298.15 K, from a machine-learned potential, ±0.3 kcal/mol):

isomer,enthalpy above the lowest of these (kcal/mol)
CO/N=C/[C@H]1C[C@H](S(=O)(=O)[C@@H]2C[C@@H]3CCCNC[C@H]3C2)[C@@H]2C[C@@H]21,0.0
CO/N=C\[C@H]1C[C@H](S(=O)(=O)[C@H]2C[C@@H]3CCCNC[C@H]3C2)[C@@H]2C[C@@H]21,0.5
CO/N=C/[C@H]1C[C@H](S(=O)(=O)[C@H]2C[C@@H]3CNCCC[C@@H]3C2)[C@@H]2C[C@@H]21,1.1